**Bond lengths and angles of C=Cc1cccc(C(=O)OCc2ccccc2)c1, computed (isolated molecules, atoms numbered as in the SMILES, hydrogens last)**

| bond | length (Å) |
| --- | --- |
| C1=C2 | 1.336 |
| C2-C3 | 1.469 |
| C3:C4 | 1.397 |
| C4:C5 | 1.390 |
| C5:C6 | 1.387 |
| C6:C7 | 1.396 |
| C7-C8 | 1.488 |
| C8=O9 | 1.208 |
| C8-O10 | 1.342 |
| O10-C11 | 1.445 |
| C11-C12 | 1.499 |
| C12:C13 | 1.395 |
| C13:C14 | 1.390 |
| C14:C15 | 1.391 |
| C15:C16 | 1.391 |
| C16:C17 | 1.390 |
| C7:C18 | 1.389 |
| C18:C3 | 1.396 |
| C17:C12 | 1.394 |
| C1-H19 | 1.080 |
| C1-H20 | 1.081 |
| C2-H21 | 1.084 |
| C4-H22 | 1.082 |
| C5-H23 | 1.081 |
| C6-H24 | 1.079 |
| C11-H25 | 1.087 |
| C11-H26 | 1.087 |
| C13-H27 | 1.081 |
| C14-H28 | 1.081 |
| C15-H29 | 1.081 |
| C16-H30 | 1.081 |
| C17-H31 | 1.083 |
| C18-H32 | 1.080 |

| angle | value (degrees) |
| --- | --- |
| C1-C2-C3 | 126.4 |
| C2-C3-C4 | 119.1 |
| C2-C3-C18 | 122.7 |
| C4-C3-C18 | 118.2 |
| C3-C4-C5 | 121.2 |
| C4-C5-C6 | 120.1 |
| C5-C6-C7 | 119.2 |
| C6-C7-C8 | 122.0 |
| C6-C7-C18 | 120.5 |
| C8-C7-C18 | 117.5 |
| C7-C8-O9 | 124.0 |
| C7-C8-O10 | 112.1 |
| O9-C8-O10 | 123.8 |
| C8-O10-C11 | 115.8 |